## Computed conformers (isolated molecules, atoms numbered as in the SMILES, hydrogens last, from a machine-learned potential, ±0.4 kJ/mol)

### C/C(=C/c1cccc([C@@H](C)COc2ccccc2)c1)[N+](=O)[O-]

conformer  shape                                                                                                relative energy (kJ/mol)
1          C2-C3-C4-C5 144°; C7-C8-C9-C10 116°; C8-C9-C11-O12 172°; C9-C11-O12-C13 178°; C11-O12-C13-C14 -1°    0.0
2          C2-C3-C4-C5 37°; C7-C8-C9-C10 139°; C8-C9-C11-O12 174°; C9-C11-O12-C13 -179°; C11-O12-C13-C14 0°     4.5
3          C2-C3-C4-C5 35°; C7-C8-C9-C10 -56°; C8-C9-C11-O12 175°; C9-C11-O12-C13 179°; C11-O12-C13-C14 -179°   4.5
4          C2-C3-C4-C5 -35°; C7-C8-C9-C10 123°; C8-C9-C11-O12 174°; C9-C11-O12-C13 178°; C11-O12-C13-C14 -178°  4.8
5          C2-C3-C4-C5 -34°; C7-C8-C9-C10 149°; C8-C9-C11-O12 174°; C9-C11-O12-C13 -179°; C11-O12-C13-C14 178°  5.3

### C/C(=C\c1cccc([C@@H](C)COc2ccccc2)c1)[N+](=O)[O-]

conformer  shape                                                                                               relative energy (kJ/mol)
1          C2-C3-C4-C5 143°; C7-C8-C9-C10 85°; C8-C9-C11-O12 56°; C9-C11-O12-C13 -167°; C11-O12-C13-C14 173°   0.0
2          C2-C3-C4-C5 -142°; C7-C8-C9-C10 -38°; C8-C9-C11-O12 59°; C9-C11-O12-C13 78°; C11-O12-C13-C14 -180°  1.6
3          C2-C3-C4-C5 143°; C7-C8-C9-C10 119°; C8-C9-C11-O12 174°; C9-C11-O12-C13 178°; C11-O12-C13-C14 1°    3.3
4          C2-C3-C4-C5 145°; C7-C8-C9-C10 -43°; C8-C9-C11-O12 174°; C9-C11-O12-C13 180°; C11-O12-C13-C14 0°    4.1
5          C2-C3-C4-C5 39°; C7-C8-C9-C10 147°; C8-C9-C11-O12 173°; C9-C11-O12-C13 -180°; C11-O12-C13-C14 -1°   4.4

### C/C(=C/c1ccncc1)[C@@H]1CCC[C@H](O)C1

conformer  shape                                                                                                      relative energy (kJ/mol)
1          C2-C3-C4-C5 43°; C1-C2-C10-C11 75°; C13-C14-O15-H33 -180°; C2 on C10 equatorial; O15 on C14 equatorial     0.0
2          C2-C3-C4-C5 138°; C1-C2-C10-C11 49°; C13-C14-O15-H33 -61°; C2 on C10 equatorial; O15 on C14 equatorial     1.3
3          C2-C3-C4-C5 -110°; C1-C2-C10-C11 -142°; C13-C14-O15-H33 55°; C2 on C10 equatorial; O15 on C14 equatorial   13.5
4          C2-C3-C4-C5 -76°; C1-C2-C10-C11 -90°; C13-C14-O15-H33 -65°; C2 on C10 equatorial; O15 on C14 equatorial    13.5
5          C2-C3-C4-C5 -107°; C1-C2-C10-C11 -142°; C13-C14-O15-H33 -60°; C2 on C10 equatorial; O15 on C14 equatorial  14.4

### C/C(=C\c1ccncc1)[C@@H]1CCC[C@@H](O)C1

conformer  shape                                                                                                relative energy (kJ/mol)
1          C2-C3-C4-C5 142°; C1-C2-C10-C11 54°; C13-C14-O15-H33 -180°; C2 on C10 equatorial; O15 on C14 axial   0.0
2          C2-C3-C4-C5 -143°; C1-C2-C10-C11 -63°; C13-C14-O15-H33 -61°; C2 on C10 equatorial; O15 on C14 axial  0.6
3          C2-C3-C4-C5 -39°; C1-C2-C10-C11 -173°; C13-C14-O15-H33 54°; C2 on C10 equatorial; O15 on C14 axial   4.1
4          C2-C3-C4-C5 142°; C1-C2-C10-C11 177°; C13-C14-O15-H33 -56°; C2 on C10 axial; O15 on C14 equatorial   5.9
5          C2-C3-C4-C5 47°; C1-C2-C10-C11 76°; C13-C14-O15-H33 -57°; C2 on C10 axial; O15 on C14 equatorial     19.3

### C/C(=C\c1ccncc1)[C@@H]1CCC[C@H](O)C1

conformer  shape                                                                                                     relative energy (kJ/mol)
1          C2-C3-C4-C5 39°; C1-C2-C10-C11 71°; C13-C14-O15-H33 57°; C2 on C10 equatorial; O15 on C14 equatorial      0.0
2          C2-C3-C4-C5 39°; C1-C2-C10-C11 70°; C13-C14-O15-H33 -180°; C2 on C10 equatorial; O15 on C14 equatorial    0.0
3          C2-C3-C4-C5 40°; C1-C2-C10-C11 -64°; C13-C14-O15-H33 -179°; C2 on C10 equatorial; O15 on C14 equatorial   1.1
4          C2-C3-C4-C5 141°; C1-C2-C10-C11 -173°; C13-C14-O15-H33 55°; C2 on C10 equatorial; O15 on C14 equatorial   1.2
5          C2-C3-C4-C5 -40°; C1-C2-C10-C11 -174°; C13-C14-O15-H33 -61°; C2 on C10 equatorial; O15 on C14 equatorial  2.0

### C/C(=C/c1cnnnc1)[C@@H]1c2nc(O)[nH]c2CCCC[C@H]1OCO

conformer  shape                                                                                                  relative energy (kJ/mol)
1          C2-C3-C4-C5 -50°; C1-C2-C10-C11 69°; N12-C13-O14-H32 1°; C20-C21-O22-C23 -95°; C21-O22-C23-O24 73°     0.0
2          C2-C3-C4-C5 45°; C1-C2-C10-C11 71°; N12-C13-O14-H32 0°; C20-C21-O22-C23 -136°; C21-O22-C23-O24 65°     1.9
3          C2-C3-C4-C5 105°; C1-C2-C10-C11 -128°; N12-C13-O14-H32 0°; C20-C21-O22-C23 -102°; C21-O22-C23-O24 65°  6.2
4          C2-C3-C4-C5 -141°; C1-C2-C10-C11 83°; N12-C13-O14-H32 1°; C20-C21-O22-C23 -72°; C21-O22-C23-O24 -158°  6.4
5          C2-C3-C4-C5 41°; C1-C2-C10-C11 80°; N12-C13-O14-H32 2°; C20-C21-O22-C23 -79°; C21-O22-C23-O24 -71°     10.8